Distorted molecules: calculated positions (Å) and forces (eV/Å, ±0.009); atoms in the order of the SMILES, hydrogens last

# F[C@@H](COc1ccccc1)C1CCC1

Energy above the relaxed shape: 2.51 eV

atom x y z Fx Fy Fz
F1 0.19 -2.18 -2.14 -0.30 -0.24 -0.74
C2 0.56 -0.94 -1.68 0.40 -2.34 5.91
C3 -0.61 -0.47 -0.78 -1.61 2.20 -4.73
O4 -0.37 0.92 -0.44 1.92 -3.34 -1.50
C5 -1.29 1.53 0.26 -1.97 0.62 0.33
C6 -2.52 1.00 0.61 -1.44 -1.77 1.74
C7 -3.46 1.73 1.44 4.86 0.93 -2.69
C8 -3.21 3.04 1.75 2.40 0.37 -1.51
C9 -1.97 3.58 1.22 0.19 1.15 1.34
C10 -0.97 2.84 0.51 -7.26 0.07 3.55
C11 1.79 -1.19 -0.66 -1.05 4.98 -4.76
C12 3.03 -1.77 -1.29 0.39 -1.02 -0.52
C13 3.22 -2.52 0.10 0.23 6.20 0.09
C14 1.74 -2.16 0.37 -0.39 -4.04 1.61
H15 0.74 -0.28 -2.43 0.66 1.54 -2.02
H16 -0.82 -1.09 0.02 -0.01 -1.07 1.71
H17 -1.54 -0.51 -1.53 1.48 0.14 1.72
H18 -2.71 -0.13 0.48 0.14 2.03 -0.03
H19 -4.34 1.40 1.72 -3.94 -2.37 1.20
H20 -3.92 3.62 2.31 0.15 0.28 0.04
H21 -1.77 4.66 1.55 0.01 -1.49 -0.85
H22 -0.13 3.24 0.25 4.84 2.27 -1.58
H23 1.95 -0.14 -0.32 0.30 -0.55 0.23
H24 3.80 -1.12 -1.73 -0.20 -0.17 0.66
H25 2.77 -2.49 -2.09 0.00 0.24 0.58
H26 3.51 -3.47 0.04 1.26 -4.25 0.08
H27 3.94 -1.87 0.73 -1.14 -1.32 -0.73
H28 1.12 -3.04 0.05 0.35 0.72 0.40
H29 1.48 -1.88 1.37 -0.26 0.23 0.51

# Cc1ccc([SiH2]CC#N)cc1

Energy above the relaxed shape: 0.72 eV

atom x y z Fx Fy Fz
C1 -3.42 -1.45 -0.23 1.82 -1.07 0.45
C2 -1.94 -1.05 -0.06 -2.81 -0.29 -1.44
C3 -1.41 -1.00 1.19 0.46 -0.61 1.67
C4 -0.08 -0.66 1.31 0.97 0.19 4.03
C5 0.68 -0.27 0.26 2.51 0.43 -1.11
Si6 2.51 0.26 0.44 -1.85 1.31 1.47
C7 2.59 2.21 0.26 -0.39 -0.96 0.49
C8 2.13 2.57 -1.07 2.66 -1.57 7.82
N9 1.81 2.83 -2.09 -2.49 1.85 -7.70
C10 0.13 -0.30 -1.02 -0.23 -0.04 0.25
C11 -1.18 -0.69 -1.17 -0.62 0.17 -1.37
H12 -3.71 -1.35 -1.25 -0.34 0.13 -0.88
H13 -4.06 -0.88 0.39 -0.53 0.64 0.53
H14 -3.54 -2.51 0.06 0.03 0.41 -0.16
H15 -1.96 -1.32 2.09 0.15 0.30 -0.72
H16 0.40 -0.64 2.37 -0.95 -0.09 -2.04
H17 3.36 -0.28 -0.54 0.74 -0.57 -0.89
H18 2.95 -0.02 1.84 0.03 -0.07 -0.32
H19 1.96 2.68 1.04 0.17 -0.28 -0.48
H20 3.61 2.52 0.44 0.11 0.14 -0.23
H21 0.70 -0.01 -1.88 0.32 0.18 -0.45
H22 -1.62 -0.66 -2.19 0.23 -0.22 1.06